**Computed proton affinities (gas phase, 298.15 K, ±0.02 eV)**

CCC1CN(C=O)CCO1:

{"ion_formed": "CCC1CN(C=[OH+])CCO1", "atom": "O", "proton_affinity_ev": 9.245}
{"ion_formed": "CCC1CN(C=O)CC[OH+]1", "atom": "O", "proton_affinity_ev": 8.340}

CC1CCCc2ncncc2N1:

{"ion_formed": "CC1CCCc2[nH+]cncc2N1", "atom": "N", "proton_affinity_ev": 9.773}
{"ion_formed": "CC1CCCc2nc[nH+]cc2N1", "atom": "N", "proton_affinity_ev": 9.735}
{"ion_formed": "CC1CCCc2ncncc2[NH2+]1", "atom": "N", "proton_affinity_ev": 9.283}

CC(C)C1CC(N)C(=O)O1:

{"ion_formed": "CC(C)C1CC([NH3+])C(=O)O1", "atom": "N", "proton_affinity_ev": 9.259}
{"ion_formed": "CC(C)C1CC(N)C(=[OH+])O1", "atom": "O", "proton_affinity_ev": 9.032}
{"ion_formed": "CC(C)C1CC(N)C(=O)[OH+]1", "atom": "O", "proton_affinity_ev": 8.076}

O=C(CF)NCO:

{"ion_formed": "OCNC(=[OH+])CF", "atom": "O", "proton_affinity_ev": 8.666}

CS(=O)(=O)C=CC=N:

{"ion_formed": "CS(=O)(=O)C=CC=[NH2+]", "atom": "N", "proton_affinity_ev": 9.384}

NCCNC[N+](=O)[O-]:

{"ion_formed": "[NH3+]CCNC[N+](=O)[O-]", "atom": "N", "proton_affinity_ev": 9.701}
{"ion_formed": "NCC[NH2+]C[N+](=O)[O-]", "atom": "N", "proton_affinity_ev": 9.288}

OOCc1ccco1:

{"ion_formed": "[OH2+]OCc1ccco1", "atom": "O", "proton_affinity_ev": 7.854}

COc1ccncc1Cc1ccccc1:

{"ion_formed": "COc1cc[nH+]cc1Cc1ccccc1", "atom": "N", "proton_affinity_ev": 10.199}
{"ion_formed": "C[OH+]c1ccncc1Cc1ccccc1", "atom": "O", "proton_affinity_ev": 8.348}

C#Cc1nc2ccc([N+](=O)[O-])cc2[nH]1:

{"ion_formed": "C#Cc1[nH]c2cc([N+](=O)[O-])ccc2[nH+]1", "atom": "N", "proton_affinity_ev": 9.441}

COC(=O)c1cccc(C(=O)NCBr)c1:

{"ion_formed": "COC(=O)c1cccc(C(=[OH+])NCBr)c1", "atom": "O", "proton_affinity_ev": 9.079}
{"ion_formed": "COC(=[OH+])c1cccc(C(=O)NCBr)c1", "atom": "O", "proton_affinity_ev": 8.693}
{"ion_formed": "C[OH+]C(=O)c1cccc(C(=O)NCBr)c1", "atom": "O", "proton_affinity_ev": 7.745}